**Geometry and vibrations of N#Cc1ncc(C(=O)O)[nH]1, C5H3N3O2 (calculated, isolated molecules, Å, at the energy minimum)**

Harmonic vibrations (cm^-1): 80, 113, 125, 204, 219, 382, 469, 491, 562, 576, 604, 622, 647, 713, 719, 785, 894, 997, 1034, 1145, 1188, 1209, 1290, 1383, 1438, 1460, 1501, 1596, 1796, 2296, 3277, 3634, 3776
Zero-point energy: 53.2 kcal/mol
Entropy at 298.15 K (vibrations below 60 cm^-1 counted as 60): 378.2 J/(mol K)
Rotational constants (GHz): 3.963, 0.780, 0.652

13
C5H3N3O2
N 3.117 -2.493 1.217
C 2.419 -1.654 0.831
C 1.521 -0.651 0.364
N 1.869 0.538 -0.098
C 0.693 1.145 -0.421
C -0.368 0.311 -0.150
C -1.817 0.420 -0.289
O -2.581 -0.461 0.021
O -2.193 1.601 -0.796
N 0.180 -0.836 0.352
H 0.659 2.139 -0.828
H -3.157 1.584 -0.850
H -0.341 -1.645 0.648